**Bond dissociation enthalpy by substituent (computed, gas phase, 298.15 K, ±3 kJ/mol)**

| substituent | molecule | product | bond dissociation enthalpy (kJ/mol) |
| --- | --- | --- | --- |
| methyl | CCC(=O)Nc1cccc(Cl)c1 | CCC(=O)Nc1[c]ccc(Cl)c1 + [H] | 476 |
| aminomethyl | NCCC(=O)Nc1cccc(Cl)c1 | NCCC(=O)Nc1[c]ccc(Cl)c1 + [H] | 476 |
| acetoxy | CC(=O)OCC(=O)Nc1cccc(Cl)c1 | CC(=O)OCC(=O)Nc1[c]ccc(Cl)c1 + [H] | 477 |
| fluoro | O=C(CF)Nc1cccc(Cl)c1 | O=C(CF)Nc1[c]ccc(Cl)c1 + [H] | 477 |
| cyano | N#CCC(=O)Nc1cccc(Cl)c1 | N#CCC(=O)Nc1[c]ccc(Cl)c1 + [H] | 478 |